**Conformers (calculated, isolated molecules, atoms numbered as in the SMILES, hydrogens last, ±0.4 kJ/mol)**

CC(C)(C)N1Cc2cc(Cl)cnc2[C@H]([P@](CN)COCCl)C1:

conformer: shape | ΔE (kJ/mol)
1: C1-C2-N5-C6 -165°; C13-C14-P15-C16 180°; C14-P15-C16-N17 -38°; P15-C16-N17-H39 -176°; C14-P15-C18-O19 41°; hydrogen bond N17-H···O19 2.20 Å | 0.00
2: C1-C2-N5-C6 72°; C13-C14-P15-C16 76°; C14-P15-C16-N17 75°; P15-C16-N17-H39 -173°; C14-P15-C18-O19 -155° | 12.90
3: C1-C2-N5-C6 -75°; C13-C14-P15-C16 73°; C14-P15-C16-N17 74°; P15-C16-N17-H39 72°; C14-P15-C18-O19 65° | 15.18
4: C1-C2-N5-C6 74°; C13-C14-P15-C16 -179°; C14-P15-C16-N17 89°; P15-C16-N17-H39 171°; C14-P15-C18-O19 172° | 15.57
5: C1-C2-N5-C6 -49°; C13-C14-P15-C16 76°; C14-P15-C16-N17 76°; P15-C16-N17-H39 67°; C14-P15-C18-O19 -165° | 17.41

CC(C)(C)N1Cc2cc(Cl)cnc2[C@H]([P@@](CN)COCCl)C1:

1: C1-C2-N5-C6 48°; C13-C14-P15-C16 83°; C14-P15-C16-N17 175°; P15-C16-N17-H39 67°; C14-P15-C18-O19 -43° | 0.00
2: C1-C2-N5-C6 164°; C13-C14-P15-C16 -26°; C14-P15-C16-N17 -85°; P15-C16-N17-H39 -71°; C14-P15-C18-O19 176°; hydrogen bond N17-H···N5 2.21 Å | 1.11
3: C1-C2-N5-C6 163°; C13-C14-P15-C16 -30°; C14-P15-C16-N17 71°; P15-C16-N17-H39 -58°; C14-P15-C18-O19 -173° | 3.39
4: C1-C2-N5-C6 -49°; C13-C14-P15-C16 86°; C14-P15-C16-N17 177°; P15-C16-N17-H39 -174°; C14-P15-C18-O19 88° | 10.66
5: C1-C2-N5-C6 47°; C13-C14-P15-C16 -21°; C14-P15-C16-N17 -166°; P15-C16-N17-H39 67°; C14-P15-C18-O19 -165° | 11.85

C1CC[C@H]2NCN[C@@H]2NC1:

conformer: shape; ΔE (kJ/mol)
1: differs in other angles; 0.00
2: differs in other angles; 8.66
3: differs in other angles; 12.82

Nc1c(Sc2nncc(OC(=O)C/C=N\O)n2)noc1[N+](=O)[O-]:

conformer: shape | ΔE (kJ/mol)
1: H24-N1-C2-C3 -24°; C2-C3-S4-C5 74°; C3-S4-C5-N6 180°; C8-C9-O10-C11 139°; C9-O10-C11-O12 -24°; hydrogen bond N1-H···O22 2.27 Å | 0.00
2: H24-N1-C2-C3 -169°; C2-C3-S4-C5 83°; C3-S4-C5-N6 -178°; C8-C9-O10-C11 -129°; C9-O10-C11-O12 26°; hydrogen bond N1-H···O23 2.28 Å; hydrogen bond O16-H···O22 2.07 Å | 4.41
3: H24-N1-C2-C3 173°; C2-C3-S4-C5 -66°; C3-S4-C5-N6 -174°; C8-C9-O10-C11 -122°; C9-O10-C11-O12 5°; hydrogen bond N1-H···O23 2.20 Å | 7.17
4: H24-N1-C2-C3 43°; C2-C3-S4-C5 -63°; C3-S4-C5-N6 11°; C8-C9-O10-C11 47°; C9-O10-C11-O12 3°; hydrogen bond N1-H···N6 2.20 Å; hydrogen bond N1-H···O22 2.21 Å | 9.59
5: H24-N1-C2-C3 174°; C2-C3-S4-C5 -63°; C3-S4-C5-N6 13°; C8-C9-O10-C11 -42°; C9-O10-C11-O12 -3°; hydrogen bond N1-H···O23 2.21 Å; hydrogen bond N1-H···N6 2.18 Å | 13.79